# Computed tautomeric equilibria (isolated molecules, 298.15 K, ±0.4 kcal/mol)

tautomer A            tautomer B            ΔH (A to B) (kcal/mol)  ΔG (A to B) (kcal/mol)  B at equilibrium (%)
C=CC(=O)CSC           C=CC(O)=CSC           4.2                     4.6                     <1
C=CC(=O)Cc1ccc(C)cc1  C=CC(O)=Cc1ccc(C)cc1  4.5                     4.9                     <1